**Computed acidities (gas phase, 298.15 K, ±1.9 kJ/mol)**

**C=CC=COC(C)=O**

ion formed	atom	deprotonation enthalpy (kJ/mol)
C=CC=COC([CH2-])=O	C	1501.9

**C#CC(CN)CO**

ion formed	atom	deprotonation enthalpy (kJ/mol)
C#CC(CN)C[O-]	O	1526.4
[C-]#CC(CN)CO	C	1542.6